Geometry (computed, isolated molecules, Å, at the energy minimum):

15
C5H7NO2
H 0.1654 2.7599 0.8230
C 1.3658 1.3343 -0.3564
N 0.5977 0.1323 -0.7087
C 0.7233 1.8348 0.9494
H -1.8772 -2.9372 -0.6839
H -0.1424 -2.5908 -0.9411
O -0.2183 0.7954 1.2978
H -1.3373 -1.6192 -1.7651
H 1.3021 2.0606 -1.1633
C -1.1371 -2.1599 -0.8420
H 2.4123 1.0592 -0.2332
C -1.1680 -1.2141 0.3215
C -0.2076 -0.0601 0.2571
H 1.4239 1.9411 1.7721
O -1.9025 -1.3364 1.2727
SMILES: CC(=O)C1=NCCO1

22
C7H13NO
H 0.8654 -3.0829 -1.2615
C -0.9316 -2.5426 -0.0863
H -0.5776 2.5004 1.5736
H -0.4280 -2.3192 -2.2123
H 0.2128 2.8225 -0.7816
H -0.7112 0.8760 2.2686
H -1.8993 -2.9083 -0.4212
H 2.2901 0.6755 0.0256
H -1.8412 1.3871 1.0223
H -1.0335 1.7197 -1.3724
C -0.8071 1.4573 1.3538
H 1.7266 0.4596 1.6885
H 0.6649 1.4309 -1.7763
C 0.1466 0.9490 0.2802
C 0.0614 -2.3534 -1.2397
H -0.5576 -3.2261 0.6764
C -0.1632 -0.4863 -0.0317
C 1.5925 1.0415 0.7766
O 0.6336 -1.0561 -0.9841
C -0.0116 1.7779 -0.9975
H 1.8331 2.0815 0.9975
N -1.0651 -1.2039 0.5016
SMILES: CC(C)(C)C1=NCCO1

18
C5H10N2O
O -0.7949 0.6736 0.9287
C -1.7293 -0.1815 1.6143
H -2.7339 0.1071 1.3083
C 1.1682 1.8012 -0.5312
C -0.2009 -0.1254 -0.0020
H 2.2843 -0.6788 -1.2240
C -1.3515 -1.5955 1.1444
H 1.7204 0.2749 -2.6137
H -0.8474 -2.1662 1.9258
N -0.4375 -1.3805 0.0233
H 2.0513 1.6696 0.1032
H -1.6130 -0.0194 2.6821
H 0.8186 -1.1630 -2.0853
H 0.4421 2.4073 -0.0024
C 1.4004 -0.3099 -1.7539
H 1.4697 2.3202 -1.4386
N 0.5775 0.5303 -0.9064
H -2.2241 -2.1639 0.8275
SMILES: CN(C)C1=NCCO1

24
C10H11NO2
H 3.5542 -2.2876 -1.9714
H 2.0127 -1.8039 -3.7556
H -3.6755 2.1436 1.7178
O 1.0339 -0.6906 -2.3293
C -1.8110 0.5322 0.4685
C -0.1419 0.3718 2.2095
C 3.2958 -1.2307 -2.0437
C 0.4500 -0.1379 -0.0716
C -0.8532 0.1382 -0.4641
O -2.3015 1.0245 2.7975
H 1.8137 -0.2353 1.5760
H -1.1251 0.0479 -1.5051
H 2.4347 -0.0776 -3.7047
H -4.1461 1.5936 3.3405
C 1.4632 -0.5525 -1.0425
H -2.8162 0.7406 0.1379
C -3.6354 1.3142 2.4255
C -1.4535 0.6491 1.8078
C 0.7982 -0.0174 1.2793
H -4.1212 0.4403 1.9890
H 0.1093 0.4703 3.2555
C 2.2187 -0.9598 -3.1039
N 2.6847 -0.7997 -0.7838
H 4.2113 -0.6733 -2.2292
SMILES: COc1ccc(C2=NCCO2)cc1

16
C4H7NO3S
H -1.4747 -1.3840 1.9880
H -2.1350 -1.7317 0.3899
O 0.8546 1.1896 -2.2804
C -0.1477 0.2814 -0.0658
C -2.1320 0.4104 0.8989
O 1.7815 2.0160 -0.1307
H -2.1772 0.9002 1.8682
C -1.5561 -1.0148 0.9692
S 1.2626 0.9536 -0.9321
H -3.0946 0.4773 0.4026
H 2.5990 -0.6507 0.1414
O -1.1679 1.1362 0.0892
C 2.3818 -0.4009 -0.8915
H 1.9447 -1.2421 -1.4184
H 3.2716 -0.0368 -1.4011
N -0.2106 -0.9035 0.3725
SMILES: CS(=O)(=O)C1=NCCO1